Relaxed molecules: computed positions (Å); atoms in no particular order

29
C11H16OS
H 1.318 0.570 3.605
H 3.064 0.394 3.552
C 1.939 -0.039 -0.469
C 2.185 1.123 1.738
C -1.296 1.052 1.500
H -2.323 -2.039 -0.803
C -1.966 0.150 0.784
C -1.615 -1.325 -1.232
C -1.728 -0.452 -3.593
H 2.347 2.022 3.670
H -1.199 0.787 -1.091
H -1.724 -0.641 -4.656
H 1.308 -0.796 1.426
H -2.907 0.361 -1.114
H -2.594 -0.573 1.293
O 2.186 2.186 1.158
H 3.044 -0.744 1.231
H -0.654 1.784 1.026
C 1.046 -0.697 -1.215
H 2.572 0.690 -0.960
C 2.237 1.031 3.241
H 0.965 -0.497 -2.277
H -1.551 -2.473 -3.093
C 2.120 -0.201 1.001
C -1.642 -1.458 -2.724
H -1.376 1.082 2.578
S -0.014 -1.949 -0.592
H -1.812 0.579 -3.277
C -1.931 0.073 -0.710

Bonds of each atom but hydrogen, with their lengths:
C3: C19 1.337, H20 1.083, C24 1.490
C4: O16 1.211, C21 1.507, C24 1.517
C5: C7 1.332, H18 1.083, H26 1.081
C7: C5 1.332, H15 1.085, C29 1.496
C8: H6 1.093, C25 1.498, S27 1.834, C29 1.525
C9: H12 1.080, C25 1.332, H28 1.082
O16: C4 1.211
C19: C3 1.337, H22 1.084, S27 1.755
C21: H1 1.091, H2 1.089, C4 1.507, H10 1.085
C24: C3 1.490, C4 1.517, H13 1.093, H17 1.096
C25: C8 1.498, C9 1.332, H23 1.084
S27: C8 1.834, C19 1.755
C29: C7 1.496, C8 1.525, H11 1.091, H14 1.095

Double bonds: C3=C19, C4=O16, C5=C7, C9=C25

SMILES: C=CC[C@@H](C=C)S/C=C\CC(C)=O

Atoms in the order of the SMILES: C5, C7, C29, C8, C25, C9, S27, C19, C3, C24, C4, C21, O16


10
C2H4FNOS
H 0.358 -1.091 -1.358
C -0.192 -0.068 0.433
H -1.426 0.199 2.305
C 0.817 -0.781 -0.420
O -0.333 1.361 -1.229
H 1.655 -0.121 -0.635
H -0.833 2.162 -1.399
F 1.286 -1.899 0.238
S -0.547 -0.764 2.000
N -0.784 1.001 0.063

Bonds of each atom but hydrogen, with their lengths:
C2: C4 1.501, S9 1.751, N10 1.277
C4: H1 1.089, C2 1.501, H6 1.088, F8 1.379
O5: H7 0.959, N10 1.415
F8: C4 1.379
S9: C2 1.751, H3 1.339
N10: C2 1.277, O5 1.415

Double bond: C2=N10

SMILES: O/N=C(/S)CF

Atoms in the order of the SMILES: O5, N10, C2, S9, C4, F8